Distorted molecules, calculated positions (Å) and forces (kcal/mol/Å, ±0.2). Atoms in the order of the SMILES, hydrogens last

CC[C@@H]1C[C@@H]1/C=C/CF

Energy above the relaxed shape: 53.8 kcal/mol

atom x y z Fx Fy Fz
C1 2.117 -1.341 0.337 -150.2 -15.3 47.3
C2 0.986 -1.663 -0.717 7.4 -19.9 52.7
C3 -0.417 -1.702 -0.136 57.5 8.4 29.0
C4 -1.571 -1.345 -0.888 -86.5 -45.0 83.5
C5 -1.155 -0.438 0.332 17.3 -10.0 -56.6
C6 -0.611 0.834 -0.087 -59.6 77.4 167.8
C7 -0.659 2.030 0.674 -111.8 -246.8 53.9
C8 -0.167 3.215 0.370 71.7 148.7 -12.6
F9 -1.148 4.218 0.274 -7.2 1.6 -3.7
H10 2.106 -2.131 1.107 -1.0 10.0 -2.9
H11 2.987 -1.349 -0.081 120.9 4.0 -59.1
H12 1.881 -0.377 0.796 5.9 -3.5 1.2
H13 1.005 -0.955 -1.466 6.4 32.2 -42.5
H14 1.166 -2.654 -1.122 3.0 -0.5 -7.7
H15 -0.422 -2.435 0.624 -16.2 -23.1 11.8
H16 -2.531 -1.944 -0.754 32.4 18.5 -0.9
H17 -1.491 -1.028 -1.835 12.9 36.4 -70.9
H18 -1.678 -0.468 1.265 -7.9 -3.4 2.4
H19 -0.158 1.051 -0.895 73.6 4.6 -144.7
H20 -1.261 1.817 1.641 26.5 25.3 -29.3
H21 0.394 3.238 -0.551 5.1 -0.2 -9.4
H22 0.486 3.576 1.187 0.0 0.5 -9.4

C=C(/C=C/N(C)C)Oc1ccccc1

Energy above the relaxed shape: 25.7 kcal/mol

atom x y z Fx Fy Fz
C1 -1.983 0.941 -0.236 3.1 -27.5 44.8
C2 -0.848 0.257 0.169 -77.6 64.5 -52.9
C3 -0.846 -0.583 1.310 63.9 -20.6 14.9
C4 0.337 -1.185 1.633 -20.6 -17.3 49.7
N5 0.651 -1.924 2.800 -39.2 39.2 -25.6
C6 -0.509 -2.218 3.565 -7.4 4.6 -1.4
C7 1.569 -3.011 2.677 -14.9 -0.3 -19.4
O8 0.271 0.419 -0.571 35.6 -35.7 28.5
C9 0.262 1.158 -1.703 12.8 80.4 57.4
C10 0.060 0.576 -2.876 -27.2 -49.6 -5.5
C11 0.018 1.310 -3.997 24.7 44.8 -50.0
C12 0.363 2.653 -3.994 -5.4 32.4 22.6
C13 0.604 3.309 -2.771 12.1 -0.5 22.6
C14 0.532 2.569 -1.586 -1.8 -43.7 -40.8
H15 -2.848 0.842 0.444 10.4 1.4 -15.2
H16 -2.080 1.590 -1.086 5.5 0.2 -2.3
H17 -1.659 -0.594 1.992 -17.3 -0.8 -0.4
H18 1.198 -1.042 1.081 31.6 7.7 -36.8
H19 -1.251 -2.820 3.088 -14.3 -10.4 -24.7
H20 -1.001 -1.340 3.914 -5.4 19.8 4.1
H21 -0.268 -2.782 4.399 19.4 -21.9 42.8
H22 2.388 -2.661 2.089 19.2 1.7 -5.5
H23 1.881 -3.252 3.677 5.9 -14.5 3.2
H24 1.093 -3.829 2.103 7.9 -4.6 13.7
H25 -0.225 -0.456 -2.889 3.1 -11.0 -0.9
H26 -0.087 0.839 -4.936 -10.1 -11.4 -19.7
H27 0.391 3.325 -4.838 -0.9 -13.5 -12.8
H28 0.952 4.368 -2.671 -13.4 -23.5 -11.9
H29 0.800 2.963 -0.646 0.4 9.9 21.3

NC(=O)c1cc([SiH3])no1

Energy above the relaxed shape: 5.8 kcal/mol

atom x y z Fx Fy Fz
N1 -2.650 1.803 0.541 -35.9 -44.7 10.6
C2 -2.269 0.515 0.497 12.8 -18.7 -4.8
O3 -2.970 -0.467 0.683 2.0 15.4 0.4
C4 -0.818 0.327 0.166 -6.3 -42.5 -4.5
C5 -0.091 -0.831 0.010 -10.0 -3.3 14.0
C6 1.228 -0.403 -0.252 -18.9 53.1 -5.9
Si7 2.770 -1.285 -0.611 38.2 -19.6 -1.3
N8 1.294 0.942 -0.324 -30.6 -25.1 7.5
O9 -0.069 1.364 -0.057 39.1 32.9 -4.8
H10 -2.024 2.509 0.371 34.7 41.8 -9.0
H11 -3.597 1.985 0.785 -7.9 5.7 1.2
H12 -0.427 -1.845 0.160 -2.1 4.0 -1.9
H13 3.833 -0.939 0.384 -8.5 -0.4 -5.6
H14 3.300 -0.974 -1.969 -6.0 -0.8 6.0
H15 2.494 -2.733 -0.488 -0.5 2.2 -1.9

COC[SiH2]CB(O)O

Energy above the relaxed shape: 2.4 kcal/mol

atom x y z Fx Fy Fz
C1 -1.187 -2.140 0.175 5.5 -7.1 2.4
O2 -1.221 -1.064 -0.731 -1.3 8.4 -1.6
C3 -1.737 0.130 -0.120 1.2 11.2 -18.7
Si4 -0.446 1.147 0.844 -7.4 -6.6 10.5
C5 1.001 1.529 -0.249 8.3 18.2 7.3
B6 1.970 0.306 -0.519 0.2 7.7 -1.8
O7 1.521 -0.830 -1.084 15.5 -11.9 -0.2
O8 3.309 0.355 -0.219 -22.6 -50.3 -22.3
H9 -0.782 -2.987 -0.379 -0.5 0.4 3.7
H10 -0.541 -1.923 1.037 -3.1 -1.7 -3.2
H11 -2.192 -2.382 0.524 -0.7 0.2 1.0
H12 -2.608 -0.121 0.476 -4.6 -1.4 6.2
H13 -2.122 0.758 -0.957 7.1 -8.3 11.4
H14 -0.003 0.372 2.051 -2.7 5.6 -5.6
H15 -1.173 2.373 1.294 4.0 -4.4 -1.4
H16 1.533 2.413 0.175 -6.3 -13.1 -4.6
H17 0.555 1.884 -1.182 1.7 -1.7 -3.6
H18 0.572 -0.932 -1.172 -10.4 5.7 -0.5
H19 3.558 1.165 0.128 16.2 49.0 21.1

COCC[C@@H](Br)c1ccc(C#N)cc1

Energy above the relaxed shape: 25.1 kcal/mol

atom x y z Fx Fy Fz
C1 -1.099 3.009 0.972 0.1 -0.9 0.3
O2 0.149 2.476 0.588 -0.1 0.0 0.5
C3 0.557 1.442 1.458 0.0 0.0 -1.0
C4 1.872 0.884 0.951 0.0 -0.8 0.1
C5 1.755 0.420 -0.495 -0.8 0.3 0.4
Br6 3.496 -0.271 -1.076 0.1 -0.2 0.0
C7 0.689 -0.613 -0.706 -12.7 16.1 -14.2
C8 -0.435 -0.286 -1.463 29.1 18.3 7.5
C9 -1.473 -1.194 -1.617 -28.9 189.3 -101.3
C10 -1.400 -2.295 -1.080 13.3 -301.9 143.5
C11 -2.463 -3.386 -1.156 20.3 48.5 -11.4
N12 -3.330 -4.145 -1.274 2.3 -3.9 3.1
C13 -0.266 -2.784 -0.250 -11.1 52.5 -29.0
C14 0.764 -1.870 -0.103 -6.0 -24.0 7.2
H15 -1.879 2.240 0.940 0.2 0.3 0.0
H16 -1.345 3.801 0.272 -0.1 0.4 -0.2
H17 -1.056 3.420 1.985 -0.1 0.2 -0.1
H18 -0.210 0.657 1.487 0.1 0.0 -0.1
H19 0.681 1.828 2.475 0.1 0.2 0.5
H20 2.174 0.048 1.586 -0.1 0.3 0.0
H21 2.646 1.647 1.015 0.1 0.0 0.0
H22 1.575 1.272 -1.141 -0.1 -0.1 -0.2
H23 -0.499 0.691 -1.922 0.8 0.1 0.4
H24 -2.345 -0.941 -2.204 1.3 4.6 -1.3
H25 -0.207 -3.758 0.213 -8.6 0.1 -4.8
H26 1.643 -2.139 0.468 0.9 0.6 0.2

C=C(CO/C=C\C(C)=O)C(N)=O

Energy above the relaxed shape: 135.6 kcal/mol

atom x y z Fx Fy Fz
C1 -2.234 -2.022 1.156 -110.0 -4.6 9.3
C2 -1.209 -1.424 1.492 148.1 181.1 60.5
C3 0.254 -1.756 1.155 -113.2 -99.4 -100.7
O4 0.886 -0.991 0.151 153.9 19.6 443.6
C5 0.551 -0.915 -0.902 -164.8 49.3 -456.4
C6 0.549 0.220 -1.798 71.6 19.4 82.4
C7 1.317 1.604 -1.525 -85.0 -143.5 264.1
C8 1.492 2.444 -2.563 36.4 149.6 -69.9
O9 1.398 1.858 -0.154 11.4 -7.8 -157.4
C10 -1.376 0.024 2.207 -52.2 -55.4 17.0
N11 -0.308 0.814 2.069 -77.4 31.5 70.7
O12 -2.410 0.304 2.885 65.2 -12.6 -45.9
H13 -2.147 -2.897 0.739 2.6 -108.5 -59.9
H14 -3.191 -1.699 1.456 -20.1 11.4 5.6
H15 0.791 -1.930 1.987 56.4 1.5 54.7
H16 0.011 -2.808 0.604 27.8 39.7 27.4
H17 0.015 -1.850 -1.247 4.7 17.6 -15.6
H18 0.461 0.094 -2.812 -17.8 -23.0 -51.2
H19 2.044 3.439 -2.270 -34.0 -37.5 -3.5
H20 2.165 2.103 -3.306 8.5 -22.5 -21.9
H21 0.514 2.681 -3.048 17.3 -3.2 7.5
H22 -0.542 1.711 2.474 16.3 2.9 -5.0
H23 0.419 0.740 1.465 54.2 -5.7 -55.4